# Computed bond dissociation enthalpy by substituent (gas phase, 298.15 K, machine-learned potential, ±0.6 kcal/mol)

| substituent | molecule | product | bond dissociation enthalpy (kcal/mol) |
| --- | --- | --- | --- |
| H | CC(=O)OC(C)O | C[C](O)OC(C)=O + [H] | 97.3 |
| 4-pyridyl | CC(=O)OC(O)Cc1ccncc1 | CC(=O)O[C](O)Cc1ccncc1 + [H] | 97.5 |
| methyl | CCC(O)OC(C)=O | CC[C](O)OC(C)=O + [H] | 97.5 |
| carboxymethyl | CC(=O)OC(O)CCC(=O)O | CC(=O)O[C](O)CCC(=O)O + [H] | 97.6 |
| acetoxy | CC(=O)OCC(O)OC(C)=O | CC(=O)OC[C](O)OC(C)=O + [H] | 97.7 |
| 4-methylphenyl | CC(=O)OC(O)Cc1ccc(C)cc1 | CC(=O)O[C](O)Cc1ccc(C)cc1 + [H] | 97.8 |